# Calculated conformers (isolated molecules, atoms numbered as in the SMILES, hydrogens last, ±0.1 kcal/mol)

## CC(=O)NCCCCc1ccccc1

conformer: shape, ΔE (kcal/mol)
1: C1-C2-N4-C5 -177°; C2-N4-C5-C6 76°; N4-C5-C6-C7 52°; C5-C6-C7-C8 58°; C6-C7-C8-C9 -83°, 0.00
2: C1-C2-N4-C5 -177°; C2-N4-C5-C6 100°; N4-C5-C6-C7 -64°; C5-C6-C7-C8 177°; C6-C7-C8-C9 -64°, 0.56
3: C1-C2-N4-C5 -176°; C2-N4-C5-C6 80°; N4-C5-C6-C7 -178°; C5-C6-C7-C8 179°; C6-C7-C8-C9 63°, 0.71
4: C1-C2-N4-C5 -178°; C2-N4-C5-C6 80°; N4-C5-C6-C7 62°; C5-C6-C7-C8 180°; C6-C7-C8-C9 -65°, 0.92
5: C1-C2-N4-C5 175°; C2-N4-C5-C6 -80°; N4-C5-C6-C7 180°; C5-C6-C7-C8 -179°; C6-C7-C8-C9 -178°, 0.99

## CC(=O)NCCCF

1: C1-C2-N4-C5 177°; C2-N4-C5-C6 77°; N4-C5-C6-C7 60°; C5-C6-C7-F8 59°, 0.00
2: C1-C2-N4-C5 -178°; C2-N4-C5-C6 76°; N4-C5-C6-C7 -179°; C5-C6-C7-F8 -63°, 0.45
3: C1-C2-N4-C5 178°; C2-N4-C5-C6 139°; N4-C5-C6-C7 72°; C5-C6-C7-F8 -62°, 0.45
4: C1-C2-N4-C5 -171°; C2-N4-C5-C6 89°; N4-C5-C6-C7 76°; C5-C6-C7-F8 -58°, 0.64
5: C1-C2-N4-C5 -169°; C2-N4-C5-C6 91°; N4-C5-C6-C7 -55°; C5-C6-C7-F8 77°, 1.29

## CC(=O)NCCCOC(C)=O

1: C1-C2-N4-C5 -177°; C2-N4-C5-C6 78°; N4-C5-C6-C7 68°; C5-C6-C7-O8 -81°; C6-C7-O8-C9 100°; hydrogen bond N4-H···O11 2.21 Å, 0.00
2: C1-C2-N4-C5 -180°; C2-N4-C5-C6 76°; N4-C5-C6-C7 60°; C5-C6-C7-O8 61°; C6-C7-O8-C9 -179°, 0.54
3: C1-C2-N4-C5 -179°; C2-N4-C5-C6 77°; N4-C5-C6-C7 59°; C5-C6-C7-O8 56°; C6-C7-O8-C9 83°, 0.70
4: C1-C2-N4-C5 -176°; C2-N4-C5-C6 -157°; N4-C5-C6-C7 -71°; C5-C6-C7-O8 67°; C6-C7-O8-C9 180°, 1.07
5: C1-C2-N4-C5 176°; C2-N4-C5-C6 -78°; N4-C5-C6-C7 176°; C5-C6-C7-O8 59°; C6-C7-O8-C9 82°, 1.09

## CC(=O)NCCCOC(F)(F)F

1: C1-C2-N4-C5 179°; C2-N4-C5-C6 74°; N4-C5-C6-C7 52°; C5-C6-C7-O8 58°; C6-C7-O8-C9 -163°, 0.00
2: C1-C2-N4-C5 -178°; C2-N4-C5-C6 75°; N4-C5-C6-C7 -176°; C5-C6-C7-O8 -62°; C6-C7-O8-C9 -179°, 0.77
3: C1-C2-N4-C5 177°; C2-N4-C5-C6 93°; N4-C5-C6-C7 -65°; C5-C6-C7-O8 -179°; C6-C7-O8-C9 -179°, 0.98
4: C1-C2-N4-C5 179°; C2-N4-C5-C6 74°; N4-C5-C6-C7 54°; C5-C6-C7-O8 52°; C6-C7-O8-C9 100°, 1.14
5: C1-C2-N4-C5 -178°; C2-N4-C5-C6 -94°; N4-C5-C6-C7 66°; C5-C6-C7-O8 179°; C6-C7-O8-C9 105°, 1.46